Calculated acidities (isolated molecules, 298.15 K, machine-learned potential, ±0.02 eV):

CC(=O)CC=CCN:

ion formed	atom	deprotonation enthalpy (eV)
CC(=O)[CH-]C=CCN	C	15.225
[CH2-]C(=O)CC=CCN	C	15.628
CC(=O)CC=CC[NH-]	N	16.682

CC(=O)CC=CCS:

ion formed	atom	deprotonation enthalpy (eV)
CC(=O)CC=CC[S-]	S	14.958
CC(=O)[CH-]C=CCS	C	15.091
[CH2-]C(=O)CC=CCS	C	15.704

CC(=O)CC=CCl:

ion formed	atom	deprotonation enthalpy (eV)
CC(=O)[CH-]C=CCl	C	15.012
[CH2-]C(=O)CC=CCl	C	15.680